**Proton affinities of NC(=O)COS(=O)(=O)O (computed, isolated molecules, 298.15 K, from a machine-learned potential, ±0.5 kcal/mol)**

ion formed	atom	proton affinity (kcal/mol)
NC(=[OH+])COS(=O)(=O)O	O	199.5